**Proton affinities of COC(=O)C1CCCOC1N(C)c1ccccc1, computed (gas phase, 298.15 K, machine-learned potential, ±3 kJ/mol)**

{"ion_formed": "COC(=O)C1CCCOC1[NH+](C)c1ccccc1", "atom": "N", "proton_affinity_kj_per_mol": 985.7}